## Geometry and vibrations, calculated (gas phase, Å, at the energy minimum)

### N#CC(CN)CN, C4H9N3

Harmonic vibrations (cm^-1): 75, 114, 156, 219, 272, 285, 296, 381, 469, 544, 636, 783, 865, 870, 932, 967, 1023, 1081, 1100, 1158, 1184, 1195, 1290, 1331, 1356, 1373, 1419, 1438, 1505, 1527, 1662, 1666, 2287, 3014, 3043, 3074, 3103, 3105, 3498, 3510, 3589, 3598
Zero-point energy: 3.781 eV
Entropy at 298.15 K (vibrations below 60 cm^-1 counted as 60): 367.4 J/(mol K)
Rotational constants (GHz): 3.517, 2.073, 1.522

16
N#CC(CN)CN C4H9N3
N -0.076 1.025 2.902
H 0.597 -1.645 1.384
H -1.798 1.402 -0.193
N 0.713 -1.592 0.379
C -1.170 0.522 -0.324
H -1.636 -0.304 0.216
H 1.403 -0.276 -1.075
C 0.201 0.809 0.303
H -1.886 0.402 -2.228
C 1.232 -0.282 0.000
H 2.173 -0.016 0.490
C 0.050 0.958 1.754
H 0.580 1.750 -0.097
H -0.749 -0.703 -1.888
N -1.007 0.265 -1.749
H 1.372 -2.314 0.127

### COCC(=O)CC(N)=O, C5H9NO3

Harmonic vibrations (cm^-1): 40, 54, 71, 148, 174, 212, 262, 382, 394, 481, 490, 510, 548, 561, 600, 693, 836, 867, 944, 977, 1029, 1109, 1149, 1162, 1190, 1222, 1236, 1312, 1326, 1370, 1373, 1463, 1473, 1489, 1510, 1514, 1634, 1757, 1773, 3008, 3020, 3069, 3074, 3087, 3154, 3174, 3561, 3702
Zero-point energy: 3.979 eV
Entropy at 298.15 K (vibrations below 60 cm^-1 counted as 60): 412.2 J/(mol K)
Rotational constants (GHz): 2.307, 1.235, 0.907

18
COCC(=O)CC(N)=O C5H9NO3
H -1.335 -0.968 -2.180
O 0.011 0.524 -2.065
O 1.916 0.429 1.643
H -1.948 0.485 -1.381
C -1.070 -0.158 -1.499
H 0.569 1.624 -0.380
C -0.793 -0.800 -0.145
C 1.000 -0.366 1.570
C 0.644 -1.057 0.258
H 0.742 -2.134 0.400
H -0.648 -1.179 2.447
H 1.070 2.242 -1.962
C 0.261 1.761 -1.420
H 1.338 -0.723 -0.504
O -1.722 -1.125 0.565
H -0.627 2.397 -1.452
N 0.240 -0.741 2.630
H 0.352 -0.209 3.474

### O=C(C[SiH3])CCO, C4H10O2Si

Harmonic vibrations (cm^-1): 48, 55, 114, 149, 174, 249, 336, 448, 517, 534, 542, 557, 655, 739, 787, 881, 897, 940, 964, 966, 969, 1044, 1077, 1104, 1156, 1206, 1227, 1266, 1396, 1401, 1433, 1447, 1454, 1512, 1745, 2251, 2266, 2281, 3025, 3030, 3059, 3075, 3107, 3125, 3800
Zero-point energy: 3.658 eV
Entropy at 298.15 K (vibrations below 60 cm^-1 counted as 60): 393.9 J/(mol K)
Rotational constants (GHz): 5.228, 0.989, 0.931

17
O=C(C[SiH3])CCO C4H10O2Si
H 1.075 2.957 0.361
O -1.394 0.302 -0.891
H 0.151 -1.605 2.223
H -0.053 -3.735 1.124
C 0.051 -1.543 -0.527
H 1.590 0.840 -0.860
H 1.123 -1.698 -0.649
H -1.949 -2.244 1.235
H -0.485 -2.049 -1.330
Si -0.485 -2.326 1.102
H 1.212 0.530 0.825
H -0.918 2.295 -1.480
H -0.530 2.338 0.753
C 0.787 0.884 -0.119
C 0.275 2.307 0.013
C -0.290 -0.083 -0.555
O -0.160 2.829 -1.225

### O=C(/C=N\O)c1cnc2nnsc2c1, C7H4N4O2S

Harmonic vibrations (cm^-1): 33, 72, 89, 130, 168, 210, 244, 286, 353, 376, 431, 452, 481, 493, 526, 569, 584, 615, 661, 676, 742, 788, 810, 854, 875, 922, 947, 956, 964, 1078, 1119, 1208, 1264, 1314, 1326, 1334, 1372, 1378, 1416, 1478, 1573, 1626, 1686, 1730, 3189, 3200, 3212, 3836
Zero-point energy: 3.077 eV
Entropy at 298.15 K (vibrations below 60 cm^-1 counted as 60): 445.7 J/(mol K)
Rotational constants (GHz): 1.560, 0.361, 0.313

18
O=C(/C=N\O)c1cnc2nnsc2c1 C7H4N4O2S
C 0.474 -1.033 1.009
C 0.135 -0.483 -2.776
O 1.167 1.382 -2.193
N -1.257 1.164 3.312
C 0.025 -0.491 -0.181
C -0.866 0.605 -0.164
H 1.365 2.216 -2.627
C -0.870 0.655 2.083
H -1.218 1.023 -1.098
N 0.477 0.679 -3.179
H -0.360 -1.103 -3.510
S 0.294 -0.743 3.831
N -1.318 1.176 0.938
C 0.014 -0.435 2.181
N -0.747 0.556 4.296
H 1.147 -1.878 0.999
C 0.470 -1.118 -1.455
O 1.068 -2.173 -1.468